## Computed tautomers (gas phase, 298.15 K, machine-learned potential, ±0.8 kcal/mol)

tautomer A,tautomer B,ΔH (A to B) (kcal/mol),ΔG (A to B) (kcal/mol),B at equilibrium (%)
O=[N+]([O-])NC(Oc1ccccc1)=C(O)O,O=C(O)C(N[N+](=O)[O-])Oc1ccccc1,-20.2,-20.8,>99
CCN=C(O)COP(=O)(OC)OC,CCNC(=O)COP(=O)(OC)OC,-13.4,-13.9,>99
CCNC(O)=COP(=O)(OC)OC,CCNC(=O)COP(=O)(OC)OC,-23.3,-23.8,>99
NC(=O)N=C1C=CC(F)=c2ncc(=CNO)nc21,NC(=O)Nc1ccc(F)c2ncc(C=NO)nc12,-49.3,-49.3,>99
N=C(O)Nc1ccc(F)c2ncc(CN=O)nc12,NC(=O)Nc1ccc(F)c2ncc(C=NO)nc12,-34.9,-34.6,>99
N=C(O)Nc1ccc(F)c2ncc(C=NO)nc12,NC(=O)Nc1ccc(F)c2ncc(C=NO)nc12,-16.1,-16.2,>99
NC(O)=Nc1ccc(F)c2ncc(CN=O)nc12,NC(=O)Nc1ccc(F)c2ncc(C=NO)nc12,-33.5,-33.2,>99